Conformers (calculated, gas phase, atoms numbered as in the SMILES, hydrogens last, ±0.4 kJ/mol)

C[Si](C)(C)N(/C=N\O)C[C@H]1C[C@@H](CN)C1

conformer: shape | energy above the lowest (kJ/mol)
1: C1-Si2-N5-C6 90°; Si2-N5-C6-N7 -33°; C6-N7-O8-H26 -179°; Si2-N5-C9-C10 108°; N5-C9-C10-C11 -174° | 0.00
2: C1-Si2-N5-C6 92°; Si2-N5-C6-N7 -35°; C6-N7-O8-H26 -179°; Si2-N5-C9-C10 109°; N5-C9-C10-C11 -172° | 0.00
3: C1-Si2-N5-C6 42°; Si2-N5-C6-N7 27°; C6-N7-O8-H26 179°; Si2-N5-C9-C10 -84°; N5-C9-C10-C11 -168° | 0.74
4: C1-Si2-N5-C6 -41°; Si2-N5-C6-N7 -29°; C6-N7-O8-H26 -179°; Si2-N5-C9-C10 87°; N5-C9-C10-C11 65° | 0.74
5: C1-Si2-N5-C6 -173°; Si2-N5-C6-N7 170°; C6-N7-O8-H26 -179°; Si2-N5-C9-C10 104°; N5-C9-C10-C11 -174° | 5.47

C[Si](C)(C)N(C=O)c1nc(N)ncc1C=O

1: C1-Si2-N5-C6 -56°; Si2-N5-C6-O7 3°; Si2-N5-C8-N9 47°; N9-C10-N11-H27 11°; C13-C14-C15-O16 10° | 0.00
2: C1-Si2-N5-C6 -170°; Si2-N5-C6-O7 3°; Si2-N5-C8-N9 46°; N9-C10-N11-H27 170°; C13-C14-C15-O16 10° | 0.06
3: C1-Si2-N5-C6 69°; Si2-N5-C6-O7 -11°; Si2-N5-C8-N9 -115°; N9-C10-N11-H27 6°; C13-C14-C15-O16 10° | 0.52
4: C1-Si2-N5-C6 36°; Si2-N5-C6-O7 171°; Si2-N5-C8-N9 -40°; N9-C10-N11-H27 -16°; C13-C14-C15-O16 -8° | 3.85
5: C1-Si2-N5-C6 89°; Si2-N5-C6-O7 -167°; Si2-N5-C8-N9 43°; N9-C10-N11-H27 167°; C13-C14-C15-O16 -165° | 6.11

C[Si](C)(C)N(CNO)C(=O)c1cc(Cc2[nH]ncc2N)on1

1: C1-Si2-N5-C6 117°; Si2-N5-C6-N7 82°; N5-C6-N7-O8 -180°; C6-N7-O8-H35 125°; Si2-N5-C9-O10 8°; hydrogen bond N7-H···N22 2.27 Å | 0.00
2: C1-Si2-N5-C6 -2°; Si2-N5-C6-N7 83°; N5-C6-N7-O8 -178°; C6-N7-O8-H35 126°; Si2-N5-C9-O10 8°; hydrogen bond N7-H···N22 2.28 Å | 0.02
3: C1-Si2-N5-C6 -3°; Si2-N5-C6-N7 85°; N5-C6-N7-O8 171°; C6-N7-O8-H35 128°; Si2-N5-C9-O10 7°; hydrogen bond N7-H···N22 2.21 Å | 0.78
4: C1-Si2-N5-C6 -143°; Si2-N5-C6-N7 93°; N5-C6-N7-O8 179°; C6-N7-O8-H35 124°; Si2-N5-C9-O10 -160° | 1.78

C[Si](C)(C)N(Cc1occc1Cl)[C@@H]1CNCC[C@@H]1Cl

1: C1-Si2-N5-C6 -170°; Si2-N5-C6-C7 112°; N5-C6-C7-O8 -52°; Si2-N5-C13-C14 -161°; N5 on C13 equatorial; Cl19 on C18 axial | 0.00
2: C1-Si2-N5-C6 -171°; Si2-N5-C6-C7 84°; N5-C6-C7-O8 54°; Si2-N5-C13-C14 -157°; N5 on C13 equatorial; Cl19 on C18 axial | 1.96
3: C1-Si2-N5-C6 -5°; Si2-N5-C6-C7 119°; N5-C6-C7-O8 110°; Si2-N5-C13-C14 19°; N5 on C13 equatorial; Cl19 on C18 axial | 7.40
4: C1-Si2-N5-C6 174°; Si2-N5-C6-C7 -124°; N5-C6-C7-O8 73°; Si2-N5-C13-C14 52° | 20.77

C[Si](C)(C)N(Cc1occc1Cl)[C@@H]1CNCC[C@H]1Cl

1: C1-Si2-N5-C6 81°; Si2-N5-C6-C7 124°; N5-C6-C7-O8 -58°; Si2-N5-C13-C14 -108°; N5 on C13 equatorial; Cl19 on C18 equatorial | 0.00
2: C1-Si2-N5-C6 -176°; Si2-N5-C6-C7 -112°; N5-C6-C7-O8 59°; Si2-N5-C13-C14 -134°; N5 on C13 equatorial; Cl19 on C18 equatorial | 2.34
3: C1-Si2-N5-C6 -148°; Si2-N5-C6-C7 -100°; N5-C6-C7-O8 70°; Si2-N5-C13-C14 47°; N5 on C13 equatorial; Cl19 on C18 equatorial | 3.85
4: C1-Si2-N5-C6 -179°; Si2-N5-C6-C7 137°; N5-C6-C7-O8 100°; Si2-N5-C13-C14 -116°; N5 on C13 equatorial; Cl19 on C18 equatorial | 4.34

C[Si](C)(C)N(N)[C@H]1C[C@H](C(=O)O)C1

1: C1-Si2-N5-N6 57°; Si2-N5-N6-H23 -73°; Si2-N5-C7-C8 152°; C8-C9-C10-O11 -78°; C9-C10-O12-H29 -177° | 0.00
2: C1-Si2-N5-N6 -54°; Si2-N5-N6-H23 -45°; Si2-N5-C7-C8 103°; C8-C9-C10-O11 133°; C9-C10-O12-H29 -180° | 3.91
3: C1-Si2-N5-N6 178°; Si2-N5-N6-H23 -76°; Si2-N5-C7-C8 160°; C8-C9-C10-O11 -87°; C9-C10-O12-H29 -177° | 7.83
4: C1-Si2-N5-N6 -63°; Si2-N5-N6-H23 43°; Si2-N5-C7-C8 159°; C8-C9-C10-O11 127°; C9-C10-O12-H29 180° | 11.25
5: C1-Si2-N5-N6 -62°; Si2-N5-N6-H23 140°; Si2-N5-C7-C8 -64°; C8-C9-C10-O11 -51°; C9-C10-O12-H29 -180° | 11.53